Computed geometry and vibrations (gas phase, Å, at the energy minimum)

CO[C@]12OCC[C@H]1[C@H]2C#C[C@H]1CN1, C10H13NO2:

Frequencies (harmonic, cm-1): 12, 43, 54, 99, 107, 153, 163, 187, 195, 301, 341, 372, 413, 472, 512, 571, 589, 636, 677, 744, 760, 827, 842, 863, 908, 928, 963, 963, 991, 1012, 1024, 1042, 1072, 1080, 1108, 1131, 1133, 1168, 1185, 1198, 1224, 1230, 1235, 1253, 1260, 1271, 1303, 1335, 1342, 1393, 1409, 1451, 1492, 1498, 1500, 1509, 1520, 1526, 2304, 3029, 3034, 3064, 3106, 3115, 3127, 3133, 3159, 3169, 3177, 3209, 3230, 3511
Zero-point energy: 568 kJ/mol
Entropy at 298.15 K (vibrations below 60 cm^-1 counted as 60): 472.9 J/(mol K)
Rotational constants (GHz): 1.384, 0.468, 0.426

26
CO[C@]12OCC[C@H]1[C@H]2C#C[C@H]1CN1
H -1.6729 1.6119 -2.3831
C -0.0727 -3.2919 0.1345
C 0.3764 1.3130 -1.6953
H -2.3039 2.1968 -0.0563
H 0.9299 -2.7019 -1.7272
H -0.7178 -4.0758 0.5040
H 0.5830 2.2926 -2.1326
N 1.3651 -3.6254 0.2176
C -1.1326 1.0470 -1.6266
C 0.7166 -3.5523 -1.0954
C -0.4902 -1.9443 0.4202
H -1.3561 -0.0118 -1.7556
H 0.6051 -4.5014 -1.5981
H 1.0999 3.3548 2.9078
H 1.8740 -2.7639 0.3826
H 1.9640 2.2202 1.8430
C -1.4835 1.5184 -0.2299
C 1.0048 2.4623 2.2984
C -1.1193 0.5679 0.9384
O 0.8490 1.2976 -0.3392
H 0.6745 1.6254 2.9171
O 0.0342 2.7554 1.2986
C -0.7869 -0.8017 0.6816
H -1.6660 0.7700 1.8498
C -0.2046 1.6848 0.4851
H 0.9300 0.5524 -2.2396

CO[C@]12OCC[C@H]1[C@H]2C#C[C@@H]1CN1, C10H13NO2:

Frequencies (harmonic, cm-1): 23, 42, 54, 104, 137, 149, 159, 180, 194, 302, 322, 355, 411, 487, 506, 553, 616, 665, 685, 734, 771, 828, 844, 849, 899, 930, 958, 969, 977, 1015, 1028, 1060, 1070, 1090, 1112, 1121, 1134, 1170, 1183, 1201, 1222, 1230, 1245, 1257, 1265, 1272, 1302, 1326, 1343, 1403, 1408, 1454, 1494, 1498, 1505, 1511, 1521, 1532, 2305, 3026, 3061, 3072, 3103, 3107, 3124, 3137, 3160, 3173, 3174, 3200, 3235, 3509
Zero-point energy: 569 kJ/mol
Entropy at 298.15 K (vibrations below 60 cm^-1 counted as 60): 471.5 J/(mol K)
Rotational constants (GHz): 1.745, 0.411, 0.397

26
CO[C@]12OCC[C@H]1[C@H]2C#C[C@@H]1CN1
C 1.6310 0.7014 -0.1017
C -0.6117 3.3277 -1.9019
C -0.5761 -1.8738 0.9856
O -1.2902 2.2277 -1.3061
H -0.0731 0.2938 -2.9926
H -1.8797 -1.8234 3.3361
H 1.7958 -1.0686 -1.3667
C 1.5629 -0.0095 -1.4687
C 0.1553 0.2483 -1.9386
H 0.3260 -1.1516 3.2021
H -0.0404 2.9982 -2.7728
C -1.1122 -2.5835 3.3440
C -0.9975 -0.1823 -1.0014
C -0.4440 1.2120 -0.9757
H 0.0577 3.8023 -1.1868
H -1.9525 -0.2590 -1.5029
O 0.4813 1.5521 0.0073
N 0.2908 -2.1580 3.3227
H 0.0718 -3.7218 1.8639
H 2.2632 0.4299 -2.1777
C -0.7775 -1.1033 0.0761
C -0.3124 -2.7410 2.1038
H -1.3094 -3.4541 3.9512
H -1.3787 4.0288 -2.2135
H 1.6063 -0.0217 0.7102
H 2.5134 1.3294 0.0041

CO[C@]12OCC[C@H]1[C@@H]2C#C[C@H]1CN1, C10H13NO2:

Frequencies (harmonic, cm-1): 9, 43, 65, 119, 142, 168, 173, 184, 219, 285, 334, 357, 404, 462, 481, 521, 559, 661, 716, 740, 761, 829, 866, 881, 921, 942, 962, 964, 972, 1008, 1012, 1044, 1073, 1100, 1106, 1124, 1132, 1170, 1185, 1187, 1224, 1230, 1242, 1247, 1261, 1278, 1301, 1333, 1348, 1395, 1411, 1454, 1496, 1501, 1506, 1510, 1517, 1537, 2304, 3033, 3039, 3065, 3111, 3112, 3127, 3134, 3156, 3159, 3175, 3212, 3232, 3510
Zero-point energy: 568 kJ/mol
Entropy at 298.15 K (vibrations below 60 cm^-1 counted as 60): 468.0 J/(mol K)
Rotational constants (GHz): 1.818, 0.411, 0.364

26
CO[C@]12OCC[C@H]1[C@@H]2C#C[C@H]1CN1
C 1.8398 -0.9027 1.1850
C -0.9212 0.4211 0.4209
H -1.7874 -1.3724 -0.6170
C 2.5196 1.8859 -2.8442
H 1.8844 0.1363 0.8547
O -0.7194 -0.9540 2.4768
C -2.8260 -1.0586 1.3741
O 0.6476 -1.5216 0.7069
H -3.1521 -2.0982 1.3811
H -2.4305 -1.2960 3.5338
C -1.7347 -0.8903 0.3465
H 2.9380 2.5978 -3.5399
C 0.3545 1.1771 -1.7665
C -0.4691 -0.8620 1.1035
H 2.6669 -1.4613 0.7589
H 2.2411 -0.1315 -2.7499
H -3.6940 -0.4237 1.2050
N 2.1320 0.6035 -3.4399
H 0.5059 1.9726 -3.7549
H 1.8852 -0.9468 2.2720
H 2.9450 1.8856 -1.8509
C -0.2365 0.8464 -0.7649
H -2.2528 0.3561 2.9281
C 1.0835 1.5272 -2.9579
H -1.3097 1.2081 1.0541
C -2.1101 -0.6986 2.6847

FC/C=C/[C@H]1C[C@H]1c1ccc(Cl)cc1, C12H12ClF:

Frequencies (harmonic, cm-1): 25, 30, 62, 95, 112, 143, 176, 206, 278, 313, 328, 360, 416, 425, 445, 507, 538, 557, 641, 645, 733, 772, 832, 840, 845, 851, 868, 930, 966, 980, 985, 994, 1014, 1029, 1035, 1067, 1078, 1119, 1120, 1131, 1136, 1193, 1194, 1208, 1250, 1266, 1296, 1300, 1324, 1330, 1390, 1403, 1427, 1435, 1496, 1516, 1534, 1615, 1647, 1724, 3055, 3109, 3140, 3142, 3149, 3161, 3173, 3184, 3185, 3211, 3212, 3235
Zero-point energy: 545 kJ/mol
Entropy at 298.15 K (vibrations below 60 cm^-1 counted as 60): 483.4 J/(mol K)
Rotational constants (GHz): 0.801, 0.310, 0.240

26
FC/C=C/[C@H]1C[C@H]1c1ccc(Cl)cc1
H -0.3851 -1.9262 -0.6119
C -2.5631 -0.1543 2.0401
C -2.3778 -1.5059 0.0450
C 1.1122 -0.6897 1.2657
C 1.8241 0.5840 1.5960
F 0.6759 0.5665 -4.2730
H -0.7101 0.4556 2.9224
H -3.1822 0.3397 2.7743
C 1.0230 1.4572 -3.2568
H 1.5656 -1.5951 1.6490
H 1.6574 2.2163 -3.7139
H 2.8752 -0.4578 -0.0532
H 2.6954 0.5429 2.2311
H -2.8557 -2.0440 -0.7600
H 0.1064 1.9215 -2.8948
C 1.9357 0.0135 0.2003
H 1.2196 1.4740 1.7016
H 0.3235 1.1961 -0.6830
C -3.1513 -0.8604 1.0014
C -0.3746 -0.7328 1.1713
C -1.1755 -0.0944 2.1156
C 1.2604 0.6970 -0.9120
C 1.7236 0.7352 -2.1632
C -0.9940 -1.4383 0.1377
H 2.6498 0.2339 -2.4211
Cl -4.8784 -0.9343 0.8914

FC/C=C/[C@H]1C[C@@H]1c1ccc(Cl)cc1, C12H12ClF:

Frequencies (harmonic, cm-1): 26, 42, 61, 80, 123, 151, 173, 199, 263, 306, 339, 366, 408, 415, 456, 470, 530, 540, 639, 658, 725, 786, 818, 835, 838, 866, 894, 950, 957, 969, 979, 988, 997, 1032, 1033, 1065, 1104, 1110, 1120, 1127, 1133, 1201, 1206, 1215, 1242, 1262, 1288, 1307, 1328, 1331, 1369, 1407, 1432, 1454, 1502, 1516, 1537, 1619, 1649, 1725, 3054, 3107, 3127, 3142, 3161, 3163, 3166, 3178, 3180, 3211, 3213, 3235
Zero-point energy: 545 kJ/mol
Entropy at 298.15 K (vibrations below 60 cm^-1 counted as 60): 485.7 J/(mol K)
Rotational constants (GHz): 1.434, 0.190, 0.181

26
FC/C=C/[C@H]1C[C@@H]1c1ccc(Cl)cc1
C -1.1517 1.6157 -1.2564
C 0.8918 -3.3886 1.3644
H -0.9921 -2.7371 0.5912
H -2.6082 2.4776 -3.2338
H -1.8059 1.7347 1.4062
H 0.3929 2.2154 -2.5487
C 1.5007 -0.6872 1.5898
C -0.6763 2.1263 -2.3939
C -1.5572 2.6068 -3.4901
H 3.3972 -1.3410 2.3678
H 1.7570 0.3597 1.6872
H -2.2275 1.5284 -1.1268
C 2.4353 -1.6380 1.9772
H -0.1113 1.5336 2.0462
F -1.3122 1.8830 -4.6563
C -0.8272 1.2978 1.2729
C 0.2536 -1.0628 1.0849
Cl 3.2838 -4.1765 2.3425
H -1.6997 -0.4955 0.3440
H 0.6628 -4.4405 1.2806
H 0.7490 1.2537 -0.2762
C -0.7553 -0.0671 0.6526
C 2.1225 -2.9857 1.8603
C -0.0320 -2.4239 0.9799
C -0.3199 1.1579 -0.1359
H -1.3700 3.6535 -3.7297

FC(F)(F)Oc1nc(S)n[nH]1, C3H2F3N3OS:

Frequencies (harmonic, cm-1): 30, 66, 104, 188, 236, 248, 328, 355, 396, 438, 477, 494, 570, 625, 700, 711, 736, 813, 937, 940, 994, 1101, 1128, 1232, 1275, 1297, 1299, 1353, 1455, 1561, 1608, 2718, 3684
Zero-point energy: 180 kJ/mol
Entropy at 298.15 K (vibrations below 60 cm^-1 counted as 60): 412.0 J/(mol K)
Rotational constants (GHz): 2.340, 0.517, 0.457

13
FC(F)(F)Oc1nc(S)n[nH]1
F -1.5810 -1.5377 -1.6167
C 1.4254 1.0131 -0.2237
N 0.2357 0.4909 -0.6576
F -3.0636 -1.8847 -0.1027
H 3.2995 2.2739 -0.3457
H 0.7935 -0.6657 2.2340
N 0.7946 -0.2006 1.3453
S 2.3213 2.1075 -1.2421
N 1.8145 0.6321 0.9764
F -2.6320 0.1192 -0.7425
C -0.1023 -0.2521 0.3592
O -1.1955 -1.0279 0.5199
C -2.1099 -1.0682 -0.5037